Geometry of C1CC[C@H]2CCCCO[C@@H]2CC1, C11H20O, computed (gas phase, Å, at the energy minimum):

Rotational constants (GHz): 1.564, 0.708, 0.561

32
C1CC[C@H]2CCCCO[C@@H]2CC1
C 0.966 2.827 0.096
C 1.494 1.726 -0.822
H 0.754 1.813 1.976
C 0.433 -1.418 -1.304
H -1.690 1.890 0.140
H 2.034 0.974 -0.239
H 0.867 -2.417 1.120
H 0.807 0.730 -2.609
C -0.622 0.038 0.475
C -1.237 -2.045 1.484
H -0.339 1.844 -1.914
C 0.390 1.072 -1.659
H -1.681 1.301 1.791
C 0.115 2.346 1.265
C -1.057 1.434 0.906
O -1.663 -0.882 0.803
H 0.384 -3.546 -1.159
H 2.228 2.171 -1.496
H 0.378 3.520 -0.513
H -1.316 -0.208 -1.488
H 0.274 -0.218 1.055
C -0.169 -2.705 -0.737
H -0.268 3.220 1.796
C -0.331 -0.123 -1.020
H -0.151 -3.835 1.110
C -0.103 -2.793 0.787
H -0.949 -1.800 2.514
H 1.456 -1.316 -0.923
H 0.521 -1.522 -2.388
H 1.805 3.402 0.494
H -1.205 -2.807 -1.069
H -2.125 -2.676 1.528